# Tautomeric equilibria, computed (gas phase, 298.15 K, from a machine-learned potential, ±2 kJ/mol)

tautomer A: tautomer B, ΔH (A to B) (kJ/mol), ΔG (A to B) (kJ/mol)
CC(O)=NC1CCCC1Br: CC(=O)NC1CCCC1Br, -56, -56
C=C(O)NC1CCCC1Br: CC(=O)NC1CCCC1Br, -104, -108
CC(=O)Cn1c(O)cc(=O)nc1O: CC(=O)CN1C(=O)CC(=O)NC1=O, -130, -133
CC(O)=CN1C(=O)CC(=O)N=C1O: CC(=O)CN1C(=O)CC(=O)NC1=O, -123, -130
CC(=O)Cn1c(O)cc(=O)[nH]c1=O: CC(=O)CN1C(=O)CC(=O)NC1=O, -45, -51
C=C(O)Cn1c(O)cc(=O)[nH]c1=O: CC(=O)CN1C(=O)CC(=O)NC1=O, -90, -98
CCc1cnc(N=C(C)O)[nH]1: CCc1c[nH]c(NC(C)=O)n1, -19, -23
CCc1c[nH]c(=NC(C)=O)[nH]1: CCc1c[nH]c(NC(C)=O)n1, -21, -22
C=C(O)Nc1nc(CC)c[nH]1: CCc1c[nH]c(NC(C)=O)n1, -110, -111
C=C(O)Nc1ncc(CC)[nH]1: CCc1c[nH]c(NC(C)=O)n1, -114, -115
COC(O)=CNc1cccc(Br)c1: COC(=O)CNc1cccc(Br)c1, -98, -101
COC(O)C=Nc1cccc(Br)c1: COC(=O)CNc1cccc(Br)c1, -94, -95